**Computed conformers (isolated molecules, atoms numbered as in the SMILES, hydrogens last, from a machine-learned potential, ±0.1 kcal/mol)**

COC(=O)[C@H]1C[C@H](C(F)F)C[C@@H]2CCS[C@]2(B(O)O)[C@@H]1C(F)(F)F

conformer	shape	ΔE (kcal/mol)
1	C1-O2-C3-O4 -1°; O2-C3-C5-C6 93°; C6-C7-C8-F9 -62°; S15-C16-B17-O18 162°; C16-B17-O18-H40 180°	0.00
2	C1-O2-C3-O4 -3°; O2-C3-C5-C6 151°; C6-C7-C8-F9 -59°; S15-C16-B17-O18 -71°; C16-B17-O18-H40 176°	5.61
3	C1-O2-C3-O4 -1°; O2-C3-C5-C6 -30°; C6-C7-C8-F9 -58°; S15-C16-B17-O18 -74°; C16-B17-O18-H40 172°	7.87

COC(=O)[C@H]1C[C@H](C(F)F)C[C@@H]2CCS[C@@]2(B(O)O)[C@@H]1C(F)(F)F

conformer	shape	ΔE (kcal/mol)
1	C1-O2-C3-O4 1°; O2-C3-C5-C6 -137°; C6-C7-C8-F9 177°; S15-C16-B17-O18 176°; C16-B17-O18-H40 -179°	0.00
2	C1-O2-C3-O4 1°; O2-C3-C5-C6 -138°; C6-C7-C8-F9 60°; S15-C16-B17-O18 -6°; C16-B17-O18-H40 5°	0.36
3	C1-O2-C3-O4 2°; O2-C3-C5-C6 -99°; C6-C7-C8-F9 177°; S15-C16-B17-O18 1°; C16-B17-O18-H40 5°	1.31
4	C1-O2-C3-O4 0°; O2-C3-C5-C6 88°; C6-C7-C8-F9 61°; S15-C16-B17-O18 -88°; C16-B17-O18-H40 174°	2.38
5	C1-O2-C3-O4 -2°; O2-C3-C5-C6 92°; C6-C7-C8-F9 -62°; S15-C16-B17-O18 -88°; C16-B17-O18-H40 174°	2.80

COC(=O)[C@H]1C[C@@H](C(F)F)C[C@H]2CCS[C@]2(B(O)O)[C@H]1C(F)(F)F

conformer	shape	ΔE (kcal/mol)
1	C1-O2-C3-O4 -5°; O2-C3-C5-C6 162°; C6-C7-C8-F9 -61°; S15-C16-B17-O18 -174°; C16-B17-O18-H40 178°	0.00
2	C1-O2-C3-O4 -5°; O2-C3-C5-C6 163°; C6-C7-C8-F9 67°; S15-C16-B17-O18 -171°; C16-B17-O18-H40 179°	0.28
3	C1-O2-C3-O4 0°; O2-C3-C5-C6 88°; C6-C7-C8-F9 -61°; S15-C16-B17-O18 85°; C16-B17-O18-H40 -175°; hydrogen bond O19-H···O4 1.78 Å	0.56
4	C1-O2-C3-O4 -5°; O2-C3-C5-C6 132°; C6-C7-C8-F9 -61°; S15-C16-B17-O18 121°; C16-B17-O18-H40 -176°	8.34

COC(=O)[C@H]1C[C@@H](C(F)F)C[C@H]2CCS[C@@]2(B(O)O)[C@@H]1C(F)(F)F

conformer	shape	ΔE (kcal/mol)
1	C1-O2-C3-O4 5°; O2-C3-C5-C6 -42°; C6-C7-C8-F9 -173°; S15-C16-B17-O18 11°; C16-B17-O18-H40 0°	0.00
2	C1-O2-C3-O4 -5°; O2-C3-C5-C6 151°; C6-C7-C8-F9 63°; S15-C16-B17-O18 -167°; C16-B17-O18-H40 -180°	0.03
3	C1-O2-C3-O4 0°; O2-C3-C5-C6 -90°; C6-C7-C8-F9 -165°; S15-C16-B17-O18 -173°; C16-B17-O18-H40 180°	0.58
4	C1-O2-C3-O4 -6°; O2-C3-C5-C6 152°; C6-C7-C8-F9 -172°; S15-C16-B17-O18 -166°; C16-B17-O18-H40 -177°	7.39
5	C1-O2-C3-O4 4°; O2-C3-C5-C6 -40°; C6-C7-C8-F9 -57°; S15-C16-B17-O18 15°; C16-B17-O18-H40 177°	7.57

COC(=O)[C@H]1C[C@H](C(N)=O)[C@H](C(C)=O)[C@](C)(C(=O)O)C1

conformer	shape	ΔE (kcal/mol)
1	C1-O2-C3-O4 -1°; O2-C3-C5-C6 -178°; C6-C7-C8-N9 84°; C7-C8-N9-H28 -6°; C7-C11-C12-C13 114°; C3 on C5 axial; C8 on C7 equatorial; C12 on C11 axial; C16 on C15 axial; C17 on C15 equatorial	0.00
2	C1-O2-C3-O4 0°; O2-C3-C5-C6 60°; C6-C7-C8-N9 139°; C7-C8-N9-H28 24°; C7-C11-C12-C13 -176°; C3 on C5 equatorial; C8 on C7 axial; C12 on C11 equatorial; C16 on C15 equatorial; C17 on C15 axial; hydrogen bond N9-H···O14 2.03 Å	2.12
3	C1-O2-C3-O4 2°; O2-C3-C5-C6 87°; C6-C7-C8-N9 -169°; C7-C8-N9-H28 46°; C7-C11-C12-C13 65°; C3 on C5 equatorial; C8 on C7 axial; C12 on C11 equatorial; C16 on C15 equatorial; C17 on C15 axial; hydrogen bond N9-H···O14 2.25 Å	4.26
4	C1-O2-C3-O4 -1°; O2-C3-C5-C6 170°; C6-C7-C8-N9 97°; C7-C8-N9-H28 0°; C7-C11-C12-C13 -31°; C3 on C5 equatorial; C8 on C7 axial; C12 on C11 equatorial; C16 on C15 equatorial; C17 on C15 axial	4.49
5	C1-O2-C3-O4 -1°; O2-C3-C5-C6 179°; C6-C7-C8-N9 157°; C7-C8-N9-H28 170°; C7-C11-C12-C13 -54°; C3 on C5 axial; C8 on C7 equatorial; C12 on C11 axial; C16 on C15 axial; C17 on C15 equatorial	5.57

COC(=O)[C@H]1C[C@H](C(N)=O)[C@@H](C(C)=O)[C@](C)(C(=O)O)C1

conformer	shape	ΔE (kcal/mol)
1	C1-O2-C3-O4 0°; O2-C3-C5-C6 -130°; C6-C7-C8-N9 25°; C7-C8-N9-H28 -176°; C7-C11-C12-C13 -94°; C3 on C5 equatorial; C8 on C7 axial; C12 on C11 axial; C16 on C15 equatorial; C17 on C15 axial	0.00
2	C1-O2-C3-O4 0°; O2-C3-C5-C6 172°; C6-C7-C8-N9 159°; C7-C8-N9-H28 166°; C7-C11-C12-C13 -88°; C3 on C5 equatorial; C8 on C7 axial; C12 on C11 axial; C16 on C15 equatorial; C17 on C15 axial	0.54
3	C1-O2-C3-O4 1°; O2-C3-C5-C6 -14°; C6-C7-C8-N9 23°; C7-C8-N9-H28 -175°; C7-C11-C12-C13 -92°; C3 on C5 equatorial; C8 on C7 axial; C12 on C11 axial; C16 on C15 equatorial; C17 on C15 axial	1.56
4	C1-O2-C3-O4 0°; O2-C3-C5-C6 -67°; C6-C7-C8-N9 104°; C7-C8-N9-H28 25°; C7-C11-C12-C13 -148°	2.12
5	C1-O2-C3-O4 -1°; O2-C3-C5-C6 149°; C6-C7-C8-N9 85°; C7-C8-N9-H28 177°; C7-C11-C12-C13 -134°	2.15